## Computed conformers (isolated molecules, atoms numbered as in the SMILES, hydrogens last, ±0.1 kcal/mol)

### c1onc2c1C[C@@H]1CC[C@@H](N[C@@H]3CCCCO3)[C@H]21

{"conformer": "1", "shape": "C9-C10-N11-C12 -164°; C10-N11-C12-C13 -175°; N11 on C12 equatorial", "relative_energy_kcal_per_mol": 0.00}
{"conformer": "2", "shape": "C9-C10-N11-C12 -88°; C10-N11-C12-C13 -175°; N11 on C12 equatorial", "relative_energy_kcal_per_mol": 1.24}
{"conformer": "3", "shape": "C9-C10-N11-C12 52°; C10-N11-C12-C13 -177°; N11 on C12 equatorial", "relative_energy_kcal_per_mol": 2.12}
{"conformer": "4", "shape": "C9-C10-N11-C12 -161°; C10-N11-C12-C13 -176°; N11 on C12 axial", "relative_energy_kcal_per_mol": 2.34}
{"conformer": "5", "shape": "C9-C10-N11-C12 57°; C10-N11-C12-C13 -174°; N11 on C12 axial", "relative_energy_kcal_per_mol": 2.37}

### c1onc2c1C[C@@H]1CC[C@@H](N[C@H]3CCCCO3)[C@H]21

{"conformer": "1", "shape": "C9-C10-N11-C12 -176°; C10-N11-C12-C13 167°; N11 on C12 equatorial", "relative_energy_kcal_per_mol": 0.00}
{"conformer": "2", "shape": "C9-C10-N11-C12 -63°; C10-N11-C12-C13 -177°; N11 on C12 equatorial", "relative_energy_kcal_per_mol": 1.00}
{"conformer": "3", "shape": "C9-C10-N11-C12 -148°; C10-N11-C12-C13 -63°; N11 on C12 equatorial", "relative_energy_kcal_per_mol": 1.53}
{"conformer": "4", "shape": "C9-C10-N11-C12 -162°; C10-N11-C12-C13 159°; N11 on C12 equatorial", "relative_energy_kcal_per_mol": 3.21}
{"conformer": "5", "shape": "C9-C10-N11-C12 44°; C10-N11-C12-C13 162°; N11 on C12 equatorial", "relative_energy_kcal_per_mol": 3.83}

### c1onc2c1C[C@@H]1CC[C@H](N[C@@H]3CCCCO3)[C@@H]21

{"conformer": "1", "shape": "C9-C10-N11-C12 -179°; C10-N11-C12-C13 -61°; N11 on C12 equatorial", "relative_energy_kcal_per_mol": 0.00}
{"conformer": "2", "shape": "C9-C10-N11-C12 -91°; C10-N11-C12-C13 -174°; N11 on C12 equatorial", "relative_energy_kcal_per_mol": 0.70}
{"conformer": "3", "shape": "C9-C10-N11-C12 -59°; C10-N11-C12-C13 -140°; N11 on C12 equatorial", "relative_energy_kcal_per_mol": 1.57}
{"conformer": "4", "shape": "C9-C10-N11-C12 68°; C10-N11-C12-C13 179°", "relative_energy_kcal_per_mol": 1.65}
{"conformer": "5", "shape": "C9-C10-N11-C12 60°; C10-N11-C12-C13 -174°; N11 on C12 equatorial", "relative_energy_kcal_per_mol": 2.28}

### c1onc2c1C[C@@H]1CCCC[C@@H]21

{"conformer": "1", "shape": "C6 on C7 equatorial; C4 on C12 equatorial", "relative_energy_kcal_per_mol": 0.00}
{"conformer": "2", "shape": "differs in other angles", "relative_energy_kcal_per_mol": 5.00}

### c1onc2c1C[C@@H]1CCCC[C@H]21

{"conformer": "1", "shape": "C6 on C7 equatorial; C4 on C12 axial", "relative_energy_kcal_per_mol": 0.00}
{"conformer": "2", "shape": "C6 on C7 axial; C4 on C12 equatorial", "relative_energy_kcal_per_mol": 0.39}
{"conformer": "3", "shape": "differs in other angles", "relative_energy_kcal_per_mol": 3.51}

### c1onc2c1CC[C@@H]1CCOC[C@@H]21

{"conformer": "1", "shape": "C7 on C8 equatorial; C4 on C13 equatorial", "relative_energy_kcal_per_mol": 0.00}
{"conformer": "2", "shape": "differs in other angles", "relative_energy_kcal_per_mol": 5.31}